A relaxed molecule, calculated positions (Å). Atoms in the order of the SMILES, hydrogens last

NCCOCC1CCC1:

Bonds of each atom but hydrogen, with their lengths:
N1: C2 1.459, H10 1.011, H11 1.013
C2: N1 1.459, C3 1.507, H12 1.090, H13 1.095
C3: C2 1.507, O4 1.413, H14 1.096, H15 1.097
O4: C3 1.413, C5 1.412
C5: O4 1.412, C6 1.507, H16 1.097, H17 1.099
C6: C5 1.507, C7 1.544, C9 1.545, H18 1.092
C7: C6 1.544, C8 1.546, H19 1.088, H20 1.088
C8: C7 1.546, C9 1.546, H21 1.087, H22 1.089
C9: C6 1.545, C8 1.546, H23 1.087, H24 1.089

{"atoms": ["N", "C", "C", "O", "C", "C", "C", "C", "C", "H", "H", "H", "H", "H", "H", "H", "H", "H", "H", "H", "H", "H", "H", "H"],
 "positions": [[-3.017, -0.122, -1.134], [-2.126, 0.592, -2.043], [-1.151, 1.417, -1.243], [-0.343, 0.529, -0.498], [0.575, 1.212, 0.329], [1.41, 0.212, 1.086], [0.705, -0.881, 1.918], [1.822, -1.859, 1.488], [2.135, -0.91, 0.309], [-3.648, -0.72, -1.65], [-2.461, -0.722, -0.537], [-2.722, 1.264, -2.661], [-1.557, -0.063, -2.711], [-1.695, 2.085, -0.566], [-0.526, 2.024, -1.909], [0.031, 1.858, 1.029], [1.218, 1.855, -0.288], [2.122, 0.758, 1.709], [-0.247, -1.146, 1.463], [0.563, -0.699, 2.981], [1.538, -2.882, 1.254], [2.636, -1.87, 2.211], [3.176, -0.752, 0.038], [1.563, -1.182, -0.577]]}